## Calculated electron affinities of radicals (gas phase, 298.15 K, machine-learned potential, ±2 kJ/mol)

radical: anion; electron affinity (kJ/mol)
[NH]Cc1cc2ccc(CO)cc2o1: [NH-]Cc1cc2ccc(CO)cc2o1; 125
CC(C)(C)c1nc([NH])cs1: CC(C)(C)c1nc([NH-])cs1; 144
CS(=O)[CH]C[Si](C)(C)C: CS(=O)[CH-]C[Si](C)(C)C; 147
[O]N=CC1CCNC1: [O-]N=CC1CCNC1; 155
[CH2]S(=O)CC[Si](C)(C)C: [CH2-]S(=O)CC[Si](C)(C)C; 170
CON1CC[C](C=O)CC1: CON1CC[C-](C=O)CC1; 173
[CH2]C(=O)OCC=CCOC(C)=O: [CH2-]C(=O)OCC=CCOC(C)=O; 189
NCc1cc2ccc(C[O])cc2o1: NCc1cc2ccc(C[O-])cc2o1; 215
NC(=O)c1cnc(C[O])nc1: NC(=O)c1cnc(C[O-])nc1; 228
C[Si](C)(C)[CH]C(=O)ON=CCC#N: C[Si](C)(C)[CH-]C(=O)ON=CCC#N; 251
C[Si](C)(C)CC(=O)ON=C[CH]C#N: C[Si](C)(C)CC(=O)ON=C[CH-]C#N; 274
[NH]C(=O)c1cnc(CO)nc1: [NH-]C(=O)c1cnc(CO)nc1; 351
C=CC(OCC=CC([O])=O)c1ccccc1: C=CC(OCC=CC(=O)[O-])c1ccccc1; 361